**Bond lengths and angles, calculated (isolated molecules, atoms numbered as in the SMILES, hydrogens last)**

**C=C[C@H](OC/C=C/c1ccc(F)cc1)C1CCC1**

bond: length (Å)
- C1=C2: 1.332
- C2-C3: 1.499
- C3-O4: 1.425
- O4-C5: 1.421
- C5-C6: 1.496
- C6=C7: 1.337
- C7-C8: 1.467
- C8:C9: 1.397
- C9:C10: 1.390
- C10:C11: 1.381
- C11-F12: 1.343
- C11:C13: 1.385
- C13:C14: 1.386
- C3-C15: 1.509
- C15-C16: 1.544
- C16-C17: 1.545
- C17-C18: 1.545
- C14:C8: 1.400
- C18-C15: 1.544

angle: value (degrees)
- C1-C2-C3: 123.7
- C2-C3-O4: 111.4
- C2-C3-C15: 111.7
- O4-C3-C15: 106.5
- C3-O4-C5: 113.6
- O4-C5-C6: 112.2
- C5-C6-C7: 123.0
- C6-C7-C8: 126.8
- C7-C8-C9: 119.0
- C7-C8-C14: 122.8
- C9-C8-C14: 118.2
- C8-C9-C10: 121.5
- C9-C10-C11: 118.3
- C10-C11-F12: 119.0

**C=C[C@H](OC/C=C\c1ccc(F)cc1)C1CCC1**

bond: length (Å)
- C1=C2: 1.332
- C2-C3: 1.499
- C3-O4: 1.429
- O4-C5: 1.422
- C5-C6: 1.499
- C6=C7: 1.339
- C7-C8: 1.474
- C8:C9: 1.397
- C9:C10: 1.390
- C10:C11: 1.382
- C11-F12: 1.343
- C11:C13: 1.383
- C13:C14: 1.389
- C3-C15: 1.514
- C15-C16: 1.544
- C16-C17: 1.545
- C17-C18: 1.545
- C14:C8: 1.399
- C18-C15: 1.547

angle: value (degrees)
- C1-C2-C3: 123.9
- C2-C3-O4: 110.1
- C2-C3-C15: 111.6
- O4-C3-C15: 107.5
- C3-O4-C5: 112.5
- O4-C5-C6: 110.1
- C5-C6-C7: 127.0
- C6-C7-C8: 126.6
- C7-C8-C9: 122.6
- C7-C8-C14: 119.0
- C9-C8-C14: 118.3
- C8-C9-C10: 121.1
- C9-C10-C11: 118.6
- C10-C11-F12: 118.9